# Vibrations of CCO[C@H]1[C@H]2CCCCC[C@]2(O)CC[C@H]1[Si](C)(C)C, C16H32O2Si, computed (gas phase, harmonic)

Frequencies (harmonic, cm-1): 35, 46, 60, 74, 89, 102, 113, 126, 142, 154, 156, 170, 181, 182, 192, 217, 231, 245, 247, 265, 280, 285, 293, 316, 320, 338, 390, 424, 436, 454, 497, 525, 566, 584, 622, 630, 667, 675, 696, 700, 725, 739, 761, 781, 800, 818, 822, 839, 857, 860, 876, 879, 898, 910, 945, 964, 970, 978, 1006, 1012, 1041, 1054, 1075, 1081, 1100, 1112, 1124, 1139, 1150, 1156, 1168, 1179, 1188, 1223, 1232, 1239, 1251, 1265, 1285, 1286, 1293, 1302, 1305, 1306, 1322, 1324, 1340, 1356, 1366, 1372, 1380, 1386, 1388, 1396, 1400, 1408, 1411, 1440, 1456, 1458, 1460, 1461, 1468, 1472, 1473, 1477, 1484, 1491, 1493, 1494, 1500, 1508, 1509, 1514, 1535, 2970, 2996, 3002, 3008, 3014, 3016, 3019, 3024, 3025, 3025, 3026, 3029, 3036, 3044, 3049, 3055, 3056, 3065, 3068, 3072, 3075, 3082, 3102, 3104, 3106, 3107, 3109, 3109, 3125, 3126, 3129, 3704
Zero-point energy: 288.4 kcal/mol
Entropy at 298.15 K (vibrations below 60 cm^-1 counted as 60): 647.6 J/(mol K)
Rotational constants (GHz): 0.568, 0.224, 0.200